Geometry (calculated, gas phase, Å, at the energy minimum)

47
C15H26ClNOS2Si
C 2.38 1.40 -1.20
H -2.80 -0.99 5.90
C -3.14 -0.08 2.83
C -0.93 -1.92 -2.34
C -3.07 -0.24 -0.99
S -1.18 0.11 4.42
C -0.11 0.02 0.61
H 1.18 -2.79 1.94
H -0.25 1.65 -0.79
H -0.45 -2.18 2.35
Cl 2.75 2.21 -3.81
S -1.05 1.27 1.57
H -3.83 -0.66 -1.65
H -1.94 1.87 -3.20
C -2.67 -0.60 4.90
H -2.40 0.43 -4.09
H 3.85 1.81 0.31
C 0.61 -2.13 2.61
H 1.64 1.80 1.49
C -1.63 0.85 -3.44
H 1.08 0.55 -2.65
H 4.24 2.17 -2.00
C -1.84 0.38 2.85
H 1.92 2.39 -1.07
C 1.26 -0.30 1.24
H -3.40 0.75 -0.67
C -0.05 0.57 -0.83
H -0.02 -1.93 -2.95
H 2.83 0.73 2.20
O 1.12 -0.81 2.55
C 1.28 0.41 -1.58
H -3.79 -0.00 1.97
C 3.10 1.04 0.10
H 0.73 -2.47 3.63
C 3.42 1.51 -2.30
H -0.71 0.91 -4.02
H -0.73 -2.52 -1.44
H 3.83 0.54 -2.56
H 3.66 0.10 -0.06
N -3.60 -0.64 3.99
H -0.71 -0.90 0.65
H 1.72 -1.09 0.62
H -3.01 -0.88 -0.10
H -1.72 -2.42 -2.90
C 2.20 0.89 1.32
Si -1.44 -0.18 -1.90
H 1.66 -0.62 -1.49
SMILES: CO[C@@H]1CC[C@@H](CCl)C[C@@H]([Si](C)(C)C)[C@@H]1Sc1cncs1

47
C15H26ClNOS2Si
S -0.23 1.61 4.13
H -1.78 4.26 -0.71
H 0.73 0.49 6.09
H 1.09 -0.81 -4.50
C 1.30 -3.08 0.19
H -0.43 2.46 -1.12
H -0.97 0.03 -3.72
H 1.04 -4.08 0.53
C 1.38 -0.00 -1.15
H -2.48 -1.74 0.12
C -0.48 0.47 -2.85
H 2.25 -2.81 0.66
H -1.93 -0.17 -1.36
H -1.11 0.73 1.20
C 0.92 1.72 2.84
H -0.57 -2.84 2.83
H -1.61 -2.48 -1.23
H -2.83 3.34 -1.81
C 2.10 1.16 3.25
H -0.04 1.42 -3.17
H 0.23 -1.46 -2.23
H -1.90 -3.39 0.24
H 1.38 -0.07 0.96
H 1.48 -3.14 -0.89
C -1.54 0.76 -1.79
H 1.70 1.04 -1.29
C 0.61 -0.13 0.17
Cl 2.82 -1.89 -3.35
C 0.96 0.82 5.09
C -0.34 1.03 0.49
H 2.29 -0.59 -1.06
C -1.08 1.69 -0.68
H 2.19 0.34 -3.71
H -3.46 3.91 -0.25
Si -0.04 -1.86 0.63
C 0.65 -0.47 -2.41
H -2.38 1.25 -2.28
H 2.99 1.12 2.64
C 1.62 -0.58 -3.58
S 0.55 2.43 1.30
N 2.12 0.65 4.52
C -1.66 -2.40 -0.15
H 0.62 -1.55 3.00
C -2.58 3.52 -0.76
C -0.29 -1.85 2.48
O -2.21 2.33 -0.09
H -1.08 -1.16 2.78
SMILES: CO[C@@H]1CC[C@@H](CCl)C[C@H]([Si](C)(C)C)[C@H]1Sc1cncs1

47
C15H26ClNOS2Si
H 2.40 -0.14 -1.96
H 0.46 0.83 3.30
C 1.22 2.92 -0.91
H -0.13 -4.25 -0.05
H 2.43 0.59 -0.38
C -3.72 0.91 1.67
Si 1.07 -2.17 -0.58
C 2.25 -2.18 0.88
H -0.04 -0.44 -1.84
C 1.91 -2.88 -2.09
C -0.04 2.68 -0.09
H -3.65 1.97 1.45
C 0.04 1.48 0.84
H 2.12 -3.94 -1.95
C 1.81 0.45 -1.26
C 0.56 -0.38 -0.92
H 2.06 3.04 -0.23
H -1.08 1.47 3.92
H 1.81 -1.71 1.76
C -4.42 -0.81 2.83
N -4.48 0.49 2.73
S -2.06 0.11 -0.45
H 1.27 -2.78 -2.97
H 3.18 -1.65 0.65
H -0.43 1.50 -2.70
S -3.45 -1.60 1.65
C -0.36 0.13 0.23
H 1.07 1.37 1.20
H 2.85 -2.38 -2.32
C -0.43 -3.21 -0.16
H -1.08 -0.01 2.95
H -1.18 -3.15 -0.95
H 2.54 2.11 -2.37
H -0.90 -2.90 0.77
H -0.92 2.58 -0.73
O -0.78 1.81 1.96
H 2.52 -3.20 1.15
C 1.58 1.82 -1.92
C -0.61 0.97 3.08
C 0.56 1.79 -3.04
H 1.11 3.86 -1.45
H -0.37 -0.59 1.04
Cl 1.01 0.61 -4.31
H 0.50 2.76 -3.53
H -4.93 -1.37 3.59
C -3.07 -0.06 0.96
H -0.21 3.55 0.54
SMILES: CO[C@@H]1CC[C@H](CCl)C[C@@H]([Si](C)(C)C)[C@@H]1Sc1cncs1

32
C9H20N2O
H 1.56 -1.78 1.22
C -1.49 -1.00 -0.23
C 1.32 0.25 0.59
H 0.37 -1.82 -0.96
H 0.47 3.89 -2.82
O -0.04 -0.96 2.21
C -0.18 -1.77 -0.01
C -0.52 2.24 -2.10
C 0.34 1.30 0.07
N -0.51 -3.14 0.37
H -1.00 -3.12 1.26
N 0.70 3.00 -2.39
H 1.41 -0.04 3.40
H -1.08 1.97 -3.00
H -0.48 1.43 0.78
H -1.55 -0.38 -2.29
C 0.74 -0.91 3.38
C -0.21 0.98 -1.32
H 1.27 2.49 -3.06
H 1.34 -1.82 3.48
H 0.34 -3.66 0.54
C -1.45 0.08 -1.30
H -1.79 -0.57 0.73
H -2.25 -1.73 -0.50
C 0.73 -1.09 1.02
H 1.88 0.65 1.43
H 2.07 0.05 -0.19
H 0.05 -0.84 4.22
H -2.33 0.72 -1.17
H 0.59 0.45 -1.87
H -1.17 2.88 -1.50
H 0.87 2.25 0.01
SMILES: CO[C@@H]1CC[C@H](CN)CC[C@@H]1N

32
C9H20N2O
C -1.34 0.86 -3.38
H -0.55 1.06 1.51
C 1.28 1.27 2.56
H 1.34 2.36 2.43
H -1.73 -0.87 1.25
H -1.52 0.61 -4.42
H -2.25 1.29 -2.95
O -0.99 -0.33 -2.71
H -2.52 -2.79 -0.60
C 0.40 -0.84 1.49
H 0.73 1.08 3.49
C 0.48 0.69 1.40
H -1.40 0.63 -0.93
H 3.20 1.26 3.25
H -0.99 -2.45 1.22
C -0.87 -1.42 0.87
N 2.64 0.75 2.57
H 1.39 -0.54 -1.16
H 1.29 -1.30 1.06
C -0.70 -0.12 -1.33
H -2.42 -1.94 -1.99
H 2.11 1.29 0.17
H 1.02 0.91 -2.05
C 0.74 0.34 -1.16
N -2.33 -1.87 -0.98
H 0.64 2.21 -0.10
H -0.55 1.61 -3.33
C 1.03 1.20 0.06
H 0.40 -1.12 2.55
H -0.21 -2.15 -1.04
C -0.97 -1.46 -0.65
H 2.64 -0.22 2.87
SMILES: CO[C@@H]1CC[C@H](CN)CC[C@H]1N

35
C10H18F3NO3
H -0.07 1.84 -1.29
C -1.43 0.77 -0.02
H -2.38 1.12 -0.41
H -2.39 -4.18 -1.27
F 4.13 0.07 -0.28
H -1.42 -1.69 1.11
H -0.42 -3.85 0.19
C -0.89 -3.07 -0.43
H -0.27 -0.44 -1.41
F 4.91 0.53 1.68
C -1.77 3.62 -1.17
H 0.45 2.11 1.70
H 1.44 2.73 0.38
H -2.20 4.57 -0.90
C 0.78 1.91 0.68
N -2.30 -3.34 -0.72
C 1.56 0.62 0.68
C -0.73 -1.72 0.26
H -1.95 -0.91 -1.27
H -1.11 3.75 -2.04
O 0.89 -0.34 1.41
H 1.77 0.27 -0.33
C -0.42 1.90 -0.25
H -1.56 0.64 1.06
C 3.84 0.10 1.03
O 2.82 0.92 1.31
H 1.41 -1.75 -0.02
F 3.61 -1.17 1.40
H -2.57 2.93 -1.45
H -0.35 -3.06 -1.38
C 0.68 -1.60 0.79
H -2.80 -3.50 0.14
O -1.04 3.17 -0.05
H 0.88 -2.36 1.55
C -1.09 -0.57 -0.69
SMILES: CO[C@@H]1CC[C@@H](CN)CO[C@H](OC(F)(F)F)C1